Reaction enthalpies from bond strengths, calculated (gas phase, 298.15 K, bond dissociation enthalpies in kcal/mol, ±0.6 kcal/mol)

COC(=O)c1cc(SC)ccn1 + methane, C → dimethyl ether, COC + CSc1ccnc(C=O)c1; broken O-C in COC(=O)c1cc(SC)ccn1 100.5, C-H in methane, C 104.7; formed O-C in dimethyl ether, COC 83.5, C-H in CSc1ccnc(C=O)c1 93.6; ΔH 205.2 - 177.1 = 28.1 kcal/mol

COC(=O)c1ccnc(-c2ccccc2)c1 + hydrogen sulfide, S → Sc1ccnc(-c2ccccc2)c1 + methyl formate, COC=O; broken C-C in COC(=O)c1ccnc(-c2ccccc2)c1 106.0, S-H in hydrogen sulfide, S 90.9; formed C-S in Sc1ccnc(-c2ccccc2)c1 87.8, C-H in methyl formate, COC=O 99.4; ΔH 196.9 - 187.2 = 9.7 kcal/mol

COC(=O)c1ccnc(C(C)=O)c1 + hydrogen sulfide, S → COC(=O)c1ccnc(S)c1 + acetaldehyde, CC=O; broken C-C in COC(=O)c1ccnc(C(C)=O)c1 94.1, S-H in hydrogen sulfide, S 90.9; formed C-S in COC(=O)c1ccnc(S)c1 85.2, C-H in acetaldehyde, CC=O 89.1; ΔH 185.0 - 174.3 = 10.7 kcal/mol

COC(=O)c1ccnc(N)c1 + methane, C → CC(=O)c1ccnc(N)c1 + methanol, CO; broken C-O in COC(=O)c1ccnc(N)c1 101.2, C-H in methane, C 104.7; formed C-C in CC(=O)c1ccnc(N)c1 85.8, O-H in methanol, CO 104.7; ΔH 205.9 - 190.5 = 15.4 kcal/mol